**Conformers, computed (gas phase, atoms numbered as in the SMILES, hydrogens last, from a machine-learned potential, ±0.1 kcal/mol)**

**O=C[C@H](Cc1ccco1)C(=O)O**

conformer: shape | energy above the lowest (kcal/mol)
- 1: O1-C2-C3-C4 -3°; C2-C3-C4-C5 167°; C3-C4-C5-C6 108°; C2-C3-C10-O11 107°; C3-C10-O12-H20 177° | 0.00
- 2: O1-C2-C3-C4 143°; C2-C3-C4-C5 -64°; C3-C4-C5-C6 -102°; C2-C3-C10-O11 167°; C3-C10-O12-H20 6°; hydrogen bond O12-H···O1 1.74 Å | 0.37
- 3: O1-C2-C3-C4 -98°; C2-C3-C4-C5 -180°; C3-C4-C5-C6 108°; C2-C3-C10-O11 57°; C3-C10-O12-H20 -179° | 0.68
- 4: O1-C2-C3-C4 -23°; C2-C3-C4-C5 -69°; C3-C4-C5-C6 94°; C2-C3-C10-O11 12°; C3-C10-O12-H20 -177° | 0.74
- 5: O1-C2-C3-C4 6°; C2-C3-C4-C5 74°; C3-C4-C5-C6 -105°; C2-C3-C10-O11 7°; C3-C10-O12-H20 -179° | 1.36

**O=C[C@H](Cc1ccco1)[C@H]1CO1**

- 1: O1-C2-C3-C4 0°; C2-C3-C4-C5 175°; C3-C4-C5-C6 117°; C2-C3-C10-C11 -141° | 0.00
- 2: O1-C2-C3-C4 -13°; C2-C3-C4-C5 -73°; C3-C4-C5-C6 87°; C2-C3-C10-C11 -139° | 0.94
- 3: O1-C2-C3-C4 13°; C2-C3-C4-C5 73°; C3-C4-C5-C6 -101°; C2-C3-C10-C11 -141° | 1.25
- 4: O1-C2-C3-C4 -155°; C2-C3-C4-C5 62°; C3-C4-C5-C6 -110°; C2-C3-C10-C11 -31° | 1.58
- 5: O1-C2-C3-C4 -153°; C2-C3-C4-C5 176°; C3-C4-C5-C6 116°; C2-C3-C10-C11 -31° | 1.70

**O=C[C@H](Cc1ccco1)[C@@H]1CO1**

- 1: O1-C2-C3-C4 131°; C2-C3-C4-C5 -63°; C3-C4-C5-C6 -104°; C2-C3-C10-C11 -98° | 0.00
- 2: O1-C2-C3-C4 -15°; C2-C3-C4-C5 -72°; C3-C4-C5-C6 87°; C2-C3-C10-C11 32° | 0.25
- 3: O1-C2-C3-C4 120°; C2-C3-C4-C5 59°; C3-C4-C5-C6 -122°; C2-C3-C10-C11 -97° | 0.47
- 4: O1-C2-C3-C4 27°; C2-C3-C4-C5 72°; C3-C4-C5-C6 -101°; C2-C3-C10-C11 42° | 0.56
- 5: O1-C2-C3-C4 8°; C2-C3-C4-C5 173°; C3-C4-C5-C6 -97°; C2-C3-C10-C11 39° | 1.03

**O=C[C@H](Cc1ccco1)c1ccco1**

- 1: O1-C2-C3-C4 -3°; C2-C3-C4-C5 177°; C3-C4-C5-C6 117°; C2-C3-C10-C11 -115° | 0.00
- 2: O1-C2-C3-C4 16°; C2-C3-C4-C5 72°; C3-C4-C5-C6 -103°; C2-C3-C10-C11 33° | 1.13
- 3: O1-C2-C3-C4 -2°; C2-C3-C4-C5 171°; C3-C4-C5-C6 2°; C2-C3-C10-C11 78° | 1.40
- 4: O1-C2-C3-C4 -125°; C2-C3-C4-C5 60°; C3-C4-C5-C6 -112°; C2-C3-C10-C11 -108° | 1.71
- 5: O1-C2-C3-C4 -5°; C2-C3-C4-C5 175°; C3-C4-C5-C6 -66°; C2-C3-C10-C11 104° | 1.83

**O=C[C@H](Cc1cccs1)C1CC1**

- 1: O1-C2-C3-C4 1°; C2-C3-C4-C5 174°; C3-C4-C5-C6 106°; C2-C3-C10-C11 -79° | 0.00
- 2: O1-C2-C3-C4 -13°; C2-C3-C4-C5 -74°; C3-C4-C5-C6 83°; C2-C3-C10-C11 -83° | 0.14
- 3: O1-C2-C3-C4 17°; C2-C3-C4-C5 72°; C3-C4-C5-C6 -91°; C2-C3-C10-C11 -152° | 0.28
- 4: O1-C2-C3-C4 -111°; C2-C3-C4-C5 178°; C3-C4-C5-C6 -77°; C2-C3-C10-C11 -79° | 1.28
- 5: O1-C2-C3-C4 -133°; C2-C3-C4-C5 62°; C3-C4-C5-C6 -100°; C2-C3-C10-C11 -80° | 1.30

**O=C[C@H](Cc1cccs1)[C@H]1CO1**

- 1: O1-C2-C3-C4 -1°; C2-C3-C4-C5 175°; C3-C4-C5-C6 103°; C2-C3-C10-C11 -142° | 0.00
- 2: O1-C2-C3-C4 -13°; C2-C3-C4-C5 -75°; C3-C4-C5-C6 79°; C2-C3-C10-C11 -143° | 0.62
- 3: O1-C2-C3-C4 -12°; C2-C3-C4-C5 -78°; C3-C4-C5-C6 -106°; C2-C3-C10-C11 -140° | 0.91
- 4: O1-C2-C3-C4 14°; C2-C3-C4-C5 74°; C3-C4-C5-C6 -92°; C2-C3-C10-C11 -140° | 0.96